Calculated conformers of O=C(O)CN(CCl)c1nc(CC2([N+](=O)[O-])CCCC2)co1 (gas phase, atoms numbered as in the SMILES, hydrogens last, ±0.1 kcal/mol)

conformer: shape | relative energy (kcal/mol)
- 1: O1-C2-O3-H22 0°; O1-C2-C4-N5 4°; C2-C4-N5-C6 -71°; C4-N5-C6-Cl7 -68°; C4-N5-C8-N9 160° | 0.00
- 2: O1-C2-O3-H22 -10°; O1-C2-C4-N5 151°; C2-C4-N5-C6 153°; C4-N5-C6-Cl7 69°; C4-N5-C8-N9 1° | 0.32
- 3: O1-C2-O3-H22 12°; O1-C2-C4-N5 -36°; C2-C4-N5-C6 149°; C4-N5-C6-Cl7 70°; C4-N5-C8-N9 8°; hydrogen bond O3-H···O15 2.25 Å | 0.34
- 4: O1-C2-O3-H22 0°; O1-C2-C4-N5 -3°; C2-C4-N5-C6 71°; C4-N5-C6-Cl7 69°; C4-N5-C8-N9 -159° | 0.69
- 5: O1-C2-O3-H22 0°; O1-C2-C4-N5 2°; C2-C4-N5-C6 -71°; C4-N5-C6-Cl7 -69°; C4-N5-C8-N9 161° | 1.03